Computed vibrations of CSc1cccc2ccc(N)cc12, C11H11NS (gas phase, harmonic)

Harmonic vibrations (cm^-1): 70, 84, 122, 156, 179, 200, 245, 298, 324, 342, 382, 430, 462, 485, 526, 531, 554, 618, 678, 686, 726, 735, 760, 793, 840, 845, 884, 922, 931, 969, 977, 985, 993, 1007, 1076, 1121, 1163, 1165, 1194, 1236, 1271, 1305, 1352, 1353, 1407, 1416, 1472, 1482, 1488, 1493, 1553, 1615, 1637, 1660, 1682, 3045, 3139, 3145, 3170, 3176, 3178, 3188, 3191, 3206, 3565, 3669
Zero-point energy: 506 kJ/mol
Entropy at 298.15 K (vibrations below 60 cm^-1 counted as 60): 442.8 J/(mol K)
Rotational constants (GHz): 0.958, 0.651, 0.410